## Bonds broken and formed (calculated, gas phase, 298.15 K, bond dissociation enthalpies in kcal/mol, ±0.7 kcal/mol)

CC(=O)OC(=O)C(N)=C(O)C1(COC(=O)CN)Cc2snnc2N1 + C → CC(=O)OCC1(C(O)=C(N)C(=O)OC(C)=O)Cc2snnc2N1 + CN; broken C-C in CC(=O)OC(=O)C(N)=C(O)C1(COC(=O)CN)Cc2snnc2N1 87.8, C-H in C 104.7; formed C-C in CC(=O)OCC1(C(O)=C(N)C(=O)OC(C)=O)Cc2snnc2N1 96.8, C-H in CN 92.7; ΔH 192.5 - 189.5 = 3.0 kcal/mol

CC(=O)OC(=O)c1ccnnc1 + ClCl → CC(=O)OC(=O)c1cnncc1Cl + Cl; broken C-H in CC(=O)OC(=O)c1ccnnc1 113.2, Cl-Cl in ClCl 57.8; formed C-Cl in CC(=O)OC(=O)c1cnncc1Cl 92.9, H-Cl in Cl 103.0; ΔH 171.0 - 195.9 = -24.9 kcal/mol

CC(=O)ONc1ccc(C(O)=Nc2cccnc2)cc1 + Cl → CCl + O=CONc1ccc(C(O)=Nc2cccnc2)cc1; broken C-C in CC(=O)ONc1ccc(C(O)=Nc2cccnc2)cc1 94.5, Cl-H in Cl 103.0; formed C-Cl in CCl 83.6, C-H in O=CONc1ccc(C(O)=Nc2cccnc2)cc1 98.4; ΔH 197.5 - 182.0 = 15.5 kcal/mol